Bond dissociation enthalpy by substituent, calculated (gas phase, 298.15 K, machine-learned potential, ±0.02 eV):

substituent: molecule; product; bond dissociation enthalpy (eV)
methyl: CC(N)CC(F)(F)F; CC(N)[CH]C(F)(F)F + [H]; 4.432
fluoromethyl: NC(CF)CC(F)(F)F; NC([CH]C(F)(F)F)CF + [H]; 4.413
cyano: N#CC(N)CC(F)(F)F; N#CC(N)[CH]C(F)(F)F + [H]; 4.490
ethyl: CCC(N)CC(F)(F)F; CCC(N)[CH]C(F)(F)F + [H]; 4.417
methylsulfonyl: CS(=O)(=O)C(N)CC(F)(F)F; CS(=O)(=O)C(N)[CH]C(F)(F)F + [H]; 4.488

carboxy: O=C(O)CC(O)c1ccco1; O=C(O)[CH]C(O)c1ccco1 + [H]; 4.226
4-pyridyl: OC(Cc1ccncc1)c1ccco1; OC([CH]c1ccncc1)c1ccco1 + [H]; 3.975
ethynyl: C#CCC(O)c1ccco1; C#C[CH]C(O)c1ccco1 + [H]; 3.964
H: CC(O)c1ccco1; [CH2]C(O)c1ccco1 + [H]; 4.484
methoxy: COCC(O)c1ccco1; CO[CH]C(O)c1ccco1 + [H]; 4.211